## Computed conformers (gas phase, atoms numbered as in the SMILES, hydrogens last, ±0.004 eV)

### OCC/N=C/C1CCC1

| conformer | shape | energy above the lowest (eV) |
| --- | --- | --- |
| 1 | H10-O1-C2-C3 -46°; O1-C2-C3-N4 58°; C2-C3-N4-C5 130°; N4-C5-C6-C7 -108°; hydrogen bond O1-H···N4 2.30 Å | 0.000 |
| 2 | H10-O1-C2-C3 -62°; O1-C2-C3-N4 61°; C2-C3-N4-C5 -121°; N4-C5-C6-C7 -128° | 0.008 |
| 3 | H10-O1-C2-C3 45°; O1-C2-C3-N4 -58°; C2-C3-N4-C5 -129°; N4-C5-C6-C7 -105°; hydrogen bond O1-H···N4 2.30 Å | 0.015 |
| 4 | H10-O1-C2-C3 -62°; O1-C2-C3-N4 62°; C2-C3-N4-C5 -120°; N4-C5-C6-C7 -5° | 0.026 |
| 5 | H10-O1-C2-C3 -45°; O1-C2-C3-N4 58°; C2-C3-N4-C5 131°; N4-C5-C6-C7 -130°; hydrogen bond O1-H···N4 2.29 Å | 0.037 |

### OCC/N=C\C1CCC1

| conformer | shape | energy above the lowest (eV) |
| --- | --- | --- |
| 1 | H10-O1-C2-C3 -47°; O1-C2-C3-N4 56°; C2-C3-N4-C5 157°; N4-C5-C6-C7 173°; hydrogen bond O1-H···N4 2.26 Å | 0.000 |
| 2 | H10-O1-C2-C3 -50°; O1-C2-C3-N4 56°; C2-C3-N4-C5 167°; N4-C5-C6-C7 164°; hydrogen bond O1-H···N4 2.28 Å | 0.001 |
| 3 | H10-O1-C2-C3 59°; O1-C2-C3-N4 -60°; C2-C3-N4-C5 145°; N4-C5-C6-C7 -80° | 0.031 |
| 4 | H10-O1-C2-C3 -50°; O1-C2-C3-N4 56°; C2-C3-N4-C5 174°; N4-C5-C6-C7 110°; hydrogen bond O1-H···N4 2.26 Å | 0.043 |
| 5 | H10-O1-C2-C3 167°; O1-C2-C3-N4 -72°; C2-C3-N4-C5 104°; N4-C5-C6-C7 81° | 0.095 |

### OCC/N=C/OC(F)(F)F

| conformer | shape | energy above the lowest (eV) |
| --- | --- | --- |
| 1 | H11-O1-C2-C3 -70°; O1-C2-C3-N4 62°; C2-C3-N4-C5 -120°; N4-C5-O6-C7 -3°; C5-O6-C7-F8 62° | 0.000 |
| 2 | H11-O1-C2-C3 -50°; O1-C2-C3-N4 59°; C2-C3-N4-C5 128°; N4-C5-O6-C7 -1°; C5-O6-C7-F8 62° | 0.005 |
| 3 | H11-O1-C2-C3 -49°; O1-C2-C3-N4 59°; C2-C3-N4-C5 131°; N4-C5-O6-C7 178°; C5-O6-C7-F8 61° | 0.032 |
| 4 | H11-O1-C2-C3 161°; O1-C2-C3-N4 -70°; C2-C3-N4-C5 98°; N4-C5-O6-C7 1°; C5-O6-C7-F8 62° | 0.043 |
| 5 | H11-O1-C2-C3 163°; O1-C2-C3-N4 -71°; C2-C3-N4-C5 98°; N4-C5-O6-C7 -178°; C5-O6-C7-F8 60° | 0.070 |

### OCC/N=C\OC(F)(F)F

| conformer | shape | energy above the lowest (eV) |
| --- | --- | --- |
| 1 | H11-O1-C2-C3 54°; O1-C2-C3-N4 -59°; C2-C3-N4-C5 -168°; N4-C5-O6-C7 -179°; C5-O6-C7-F8 61° | 0.000 |
| 2 | H11-O1-C2-C3 -60°; O1-C2-C3-N4 -62°; C2-C3-N4-C5 95°; N4-C5-O6-C7 179°; C5-O6-C7-F8 61° | 0.078 |
| 3 | H11-O1-C2-C3 167°; O1-C2-C3-N4 -69°; C2-C3-N4-C5 106°; N4-C5-O6-C7 -176°; C5-O6-C7-F8 179° | 0.090 |
| 4 | H11-O1-C2-C3 71°; O1-C2-C3-N4 179°; C2-C3-N4-C5 -168°; N4-C5-O6-C7 180°; C5-O6-C7-F8 62° | 0.109 |